# Calculated effects of one substituent (gas phase, 298.15 K, from a machine-learned potential, ±0.5 kcal/mol)

## Bond dissociation enthalpy

substituent: molecule, product, bond dissociation enthalpy (kcal/mol)
methyl: CCNC(=O)OCC(C)(C)C, CCN[C]=O + CC(C)(C)C[O], 98.6
amino: CC(C)(C)COC(=O)NCN, CC(C)(C)C[O] + NCN[C]=O, 98.8
acetyl: CC(=O)CNC(=O)OCC(C)(C)C, CC(=O)CN[C]=O + CC(C)(C)C[O], 98.9
benzyl: CC(C)(C)COC(=O)NCCc1ccccc1, CC(C)(C)C[O] + O=[C]NCCc1ccccc1, 99.3
carbamoyl: CC(C)(C)COC(=O)NCC(N)=O, CC(C)(C)C[O] + NC(=O)CN[C]=O, 99.4
acetamido: CC(=O)NCNC(=O)OCC(C)(C)C, CC(=O)NCN[C]=O + CC(C)(C)C[O], 99.9
chloro: CC(C)(C)COC(=O)NCCl, CC(C)(C)C[O] + O=[C]NCCl, 100.6
bromo: CC(C)(C)COC(=O)NCBr, CC(C)(C)C[O] + O=[C]NCBr, 100.8

substituent: molecule, product, bond dissociation enthalpy (kcal/mol)
isopropenyl: C=C(C)CC(=O)CCCO, C=C(C)C[C]=O + [CH2]CCO, 85.0
H: CC(=O)CCCO, C[C]=O + [CH2]CCO, 85.4
dimethylamino: CN(C)CC(=O)CCCO, CN(C)C[C]=O + [CH2]CCO, 85.5
acetoxy: CC(=O)OCC(=O)CCCO, CC(=O)OC[C]=O + [CH2]CCO, 86.0
hydroxymethyl: O=C(CCO)CCCO, O=[C]CCO + [CH2]CCO, 86.2
4-(trifluoromethyl)phenyl: O=C(CCCO)Cc1ccc(C(F)(F)F)cc1, O=[C]Cc1ccc(C(F)(F)F)cc1 + [CH2]CCO, 86.8
methylthio: CSCC(=O)CCCO, CSC[C]=O + [CH2]CCO, 87.0
carboxy: O=C(O)CC(=O)CCCO, O=[C]CC(=O)O + [CH2]CCO, 87.1

## Proton affinity

substituent: molecule, product, proton affinity (kcal/mol)
cyanomethyl: N#CCNC(=O)NCC#N, N#CCNC(=[OH+])NCC#N, 198.7
methyl: CNC(=O)NCC#N, CNC(=[OH+])NCC#N, 208.1
methoxymethyl: COCNC(=O)NCC#N, COCNC(=[OH+])NCC#N, 209.6
ethyl: CCNC(=O)NCC#N, CCNC(=[OH+])NCC#N, 209.7
4-fluorophenyl: N#CCNC(=O)Nc1ccc(F)cc1, N#CCNC(=[OH+])Nc1ccc(F)cc1, 210.1
isopropyl: CC(C)NC(=O)NCC#N, CC(C)NC(=[OH+])NCC#N, 211.0
2-oxopropyl: CC(=O)CNC(=O)NCC#N, CC(=O)CNC(=[OH+])NCC#N, 214.1
aminomethyl: N#CCNC(=O)NCN, N#CCNC(=[OH+])NCN, 217.5